Conformers (calculated, gas phase, atoms numbered as in the SMILES, hydrogens last, from a machine-learned potential, ±0.1 kcal/mol)

CC(C)[C@@H]1CCNC(=O)C1

conformer	shape	ΔE (kcal/mol)
1	C1-C2-C4-C5 -60°	0.00
2	C1-C2-C4-C5 62°	0.25
3	C1-C2-C4-C5 -176°	0.63
4	C1-C2-C4-C5 84°	2.51
5	C1-C2-C4-C5 68°	2.56

CC(C)N1CC[C@@H](Br)CC1=O

conformer	shape	ΔE (kcal/mol)
1	C1-C2-N4-C5 52°	0.00
2	C1-C2-N4-C5 -53°	0.27
3	C1-C2-N4-C5 -101°	0.96
4	C1-C2-N4-C5 105°	1.28
5	C1-C2-N4-C5 63°	2.71

CC(C)N1CC[C@@H](C#N)CC1=O

conformer	shape	ΔE (kcal/mol)
1	C1-C2-N4-C5 52°	0.00
2	C1-C2-N4-C5 73°	0.18
3	C1-C2-N4-C5 -107°	0.91
4	C1-C2-N4-C5 107°	1.15
5	C1-C2-N4-C5 65°	1.97

CC(C)N1CC[C@@H](F)CC1=O

conformer	shape	ΔE (kcal/mol)
1	C1-C2-N4-C5 -72°	0.00
2	C1-C2-N4-C5 132°	1.01
3	C1-C2-N4-C5 -58°	1.91
4	C1-C2-N4-C5 -65°	2.40
5	C1-C2-N4-C5 98°	4.02

CC(C)N1CC[C@@H](N)CC1=O

conformer	shape	ΔE (kcal/mol)
1	C1-C2-N4-C5 -73°; C6-C7-N8-H24 175°	0.00
2	C1-C2-N4-C5 -52°; C6-C7-N8-H24 176°	0.14
3	C1-C2-N4-C5 -75°; C6-C7-N8-H24 71°	0.78
4	C1-C2-N4-C5 134°; C6-C7-N8-H24 174°	0.94
5	C1-C2-N4-C5 105°; C6-C7-N8-H24 175°	1.12